## Conformers of CN(C)[C@@H]1[C@@H]2CSCCN[C@@H]2CCC[C@H]1C(N)=O, calculated (isolated molecules, atoms numbered as in the SMILES, hydrogens last, machine-learned potential, ±0.4 kJ/mol)

conformer: shape | energy above the lowest (kJ/mol)
1: C1-N2-C4-C5 -73°; C14-C15-C16-N17 -180°; C15-C16-N17-H42 -17°; hydrogen bond N17-H···N2 1.96 Å | 0.0
2: C1-N2-C4-C5 -76°; C14-C15-C16-N17 -109°; C15-C16-N17-H42 -173° | 6.7
3: C1-N2-C4-C5 54°; C14-C15-C16-N17 -180°; C15-C16-N17-H42 -173°; hydrogen bond N17-H···N2 1.96 Å | 9.2
4: C1-N2-C4-C5 -69°; C14-C15-C16-N17 80°; C15-C16-N17-H42 173° | 15.0
5: C1-N2-C4-C5 -66°; C14-C15-C16-N17 102°; C15-C16-N17-H42 35°; hydrogen bond N17-H···N2 1.98 Å | 16.4